## Geometry and vibrations, calculated (isolated molecules, Å, at the energy minimum)

### C=C[C@@H](OC(=O)CC#CC)c1ccc(C#N)cc1, C15H13NO2

31
C=C[C@@H](OC(=O)CC#CC)c1ccc(C#N)cc1 C15H13NO2
C 2.56 2.56 -0.95
C 1.24 2.60 -1.11
C 0.37 1.42 -1.42
O 1.21 0.26 -1.53
C 0.65 -0.80 -2.15
O -0.39 -0.76 -2.75
C 1.49 -2.04 -1.95
C 1.34 -2.49 -0.57
C 1.16 -2.82 0.58
C 0.94 -3.22 1.96
C -0.66 1.17 -0.34
C -0.23 0.92 0.97
C -1.16 0.66 1.97
C -2.52 0.66 1.66
C -3.48 0.38 2.69
N -4.25 0.16 3.53
C -2.95 0.91 0.36
C -2.02 1.16 -0.63
H 3.11 1.64 -1.05
H 3.11 3.46 -0.73
H 0.70 3.53 -1.00
H -0.15 1.57 -2.37
H 1.15 -2.79 -2.65
H 2.54 -1.80 -2.16
H 1.84 -3.11 2.55
H 0.16 -2.60 2.41
H 0.62 -4.26 2.02
H 0.82 0.92 1.19
H -0.83 0.46 2.98
H -4.01 0.90 0.14
H -2.34 1.33 -1.65

Vibrational wavenumbers, cm⁻¹: 8, 18, 26, 26, 47, 73, 84, 98, 133, 150, 175, 197, 222, 258, 273, 308, 334, 365, 391, 405, 438, 472, 505, 548, 561, 582, 625, 640, 656, 713, 750, 771, 826, 852, 853, 870, 920, 952, 954, 975, 990, 1001, 1018, 1031, 1041, 1056, 1059, 1126, 1136, 1170, 1185, 1197, 1219, 1228, 1284, 1293, 1321, 1327, 1333, 1358, 1380, 1420, 1445, 1454, 1472, 1491, 1492, 1546, 1617, 1660, 1696, 1806, 2280, 2326, 3048, 3069, 3074, 3121, 3126, 3132, 3160, 3173, 3191, 3194, 3208, 3213, 3258
Zero-point energy: 631 kJ/mol
Entropy at 298.15 K (vibrations below 60 cm^-1 counted as 60): 579.0 J/(mol K)
Rotational constants (GHz): 0.504, 0.312, 0.244

### C=C[C@@H](OC(=O)CC#CC)c1ccc(OC)cc1, C15H16O3

34
C=C[C@@H](OC(=O)CC#CC)c1ccc(OC)cc1 C15H16O3
C 1.65 3.29 1.87
C 2.16 2.23 1.24
C 1.65 0.83 1.34
O 0.51 0.83 2.23
C 0.17 -0.37 2.73
O 0.85 -1.35 2.67
C -1.22 -0.31 3.33
C -2.20 -0.20 2.24
C -2.91 -0.12 1.28
C -3.76 -0.03 0.09
C 1.22 0.28 0.00
C 1.71 -0.92 -0.47
C 1.29 -1.45 -1.69
C 0.34 -0.76 -2.44
O -0.15 -1.18 -3.63
C 0.37 -2.40 -4.15
C -0.17 0.45 -1.97
C 0.27 0.97 -0.77
H 2.08 4.27 1.74
H 0.79 3.19 2.53
H 3.01 2.35 0.59
H 2.41 0.18 1.76
H -1.38 -1.21 3.91
H -1.29 0.56 3.99
H -4.33 0.89 0.10
H -4.45 -0.87 0.04
H -3.14 -0.04 -0.81
H 2.42 -1.48 0.13
H 1.69 -2.40 -2.03
H -0.12 -2.55 -5.10
H 0.14 -3.23 -3.48
H 1.45 -2.33 -4.30
H -0.90 0.97 -2.57
H -0.13 1.91 -0.40

Vibrational wavenumbers, cm⁻¹: 11, 29, 30, 49, 51, 75, 84, 91, 125, 146, 182, 200, 206, 244, 264, 271, 300, 343, 364, 372, 419, 434, 443, 465, 536, 564, 580, 625, 642, 665, 711, 747, 795, 823, 823, 846, 868, 918, 947, 949, 954, 979, 997, 1018, 1028, 1033, 1056, 1060, 1082, 1126, 1131, 1170, 1183, 1185, 1195, 1214, 1231, 1275, 1292, 1302, 1322, 1329, 1339, 1362, 1381, 1418, 1451, 1459, 1472, 1480, 1492, 1492, 1507, 1518, 1554, 1633, 1663, 1696, 1801, 2324, 3022, 3046, 3067, 3072, 3091, 3119, 3124, 3131, 3158, 3159, 3171, 3183, 3186, 3201, 3221, 3256
Zero-point energy: 722 kJ/mol
Entropy at 298.15 K (vibrations below 60 cm^-1 counted as 60): 589.8 J/(mol K)
Rotational constants (GHz): 0.516, 0.300, 0.244

### C=C[C@@H](OC(=O)CC#N)C(=C)C, C9H11NO2

23
C=C[C@@H](OC(=O)CC#N)C(=C)C C9H11NO2
C -1.67 -1.92 -0.77
C -1.38 -0.74 -1.31
C -0.63 0.37 -0.63
O -0.28 -0.09 0.70
C -0.26 0.84 1.66
O -0.52 2.01 1.53
C 0.19 0.25 2.99
C -0.08 -1.17 3.13
N -0.31 -2.30 3.25
C 0.63 0.75 -1.35
C 0.82 2.02 -1.73
C 1.63 -0.34 -1.61
H -2.21 -2.66 -1.33
H -1.37 -2.18 0.24
H -1.68 -0.51 -2.32
H -1.27 1.25 -0.53
H -0.29 0.81 3.78
H 1.26 0.42 3.07
H 1.71 2.32 -2.26
H 0.09 2.78 -1.50
H 2.52 0.05 -2.08
H 1.20 -1.11 -2.26
H 1.91 -0.84 -0.68

Vibrational wavenumbers, cm⁻¹: 22, 47, 49, 68, 98, 100, 166, 193, 205, 272, 309, 343, 352, 392, 468, 495, 553, 581, 590, 654, 715, 749, 854, 916, 939, 952, 962, 967, 983, 1009, 1018, 1040, 1047, 1075, 1127, 1230, 1299, 1309, 1321, 1324, 1325, 1371, 1417, 1456, 1457, 1460, 1485, 1502, 1695, 1707, 1807, 2308, 3040, 3076, 3088, 3103, 3135, 3140, 3146, 3156, 3168, 3238, 3253
Zero-point energy: 480 kJ/mol
Entropy at 298.15 K (vibrations below 60 cm^-1 counted as 60): 481.7 J/(mol K)
Rotational constants (GHz): 1.247, 0.692, 0.555